# Calculated bond lengths and angles of C#C[C@@]12CC[C@@H](/C(=N/c3ccccc3)NN)CS[C@@H]1C[C@H]2P(C)C (isolated molecules, atoms numbered as in the SMILES, hydrogens last)

bond     length (Å)
C1#C2    1.207
C2-C3    1.460
C3-C4    1.525
C4-C5    1.531
C5-C6    1.538
C6-C7    1.511
C7=N8    1.283
N8-C9    1.410
C9:C10   1.396
C10:C11  1.390
C11:C12  1.391
C12:C13  1.391
C13:C14  1.390
C7-N15   1.375
N15-N16  1.402
C6-C17   1.527
C17-S18  1.808
S18-C19  1.792
C19-C20  1.545
C20-C21  1.547
C21-P22  1.842
P22-C23  1.840
P22-C24  1.837
C19-C3   1.571
C21-C3   1.563
C14:C9   1.398
C1-H25   1.062
C4-H26   1.091
C4-H27   1.091
C5-H28   1.093
C5-H29   1.093
C6-H30   1.092
C10-H31  1.081
C11-H32  1.081
C12-H33  1.080
C13-H34  1.081
C14-H35  1.082
N15-H36  1.006
N16-H37  1.012
N16-H38  1.010
C17-H39  1.089
C17-H40  1.090
C19-H41  1.089
C20-H42  1.088
C20-H43  1.088
C21-H44  1.094
C23-H45  1.091
C23-H46  1.090
C23-H47  1.089
C24-H48  1.091
C24-H49  1.090
C24-H50  1.088

angle       value (degrees)
C1-C2-C3    177.7
C2-C3-C4    110.3
C2-C3-C19   109.0
C2-C3-C21   113.4
C4-C3-C19   119.0
C4-C3-C21   115.9
C19-C3-C21  87.6
C3-C4-C5    114.2
C4-C5-C6    114.6
C5-C6-C7    107.9
C5-C6-C17   114.5
C7-C6-C17   109.2
C6-C7-N8    118.7
C6-C7-N15   117.7